Enthalpies of isomers, computed (gas phase, 298.15 K)

C6H9NO2S (±0.2 kcal/mol):

| isomer | relative enthalpy (kcal/mol) |
| --- | --- |
| C#CCC[C@H](N=O)[S@@](C)=O | 0.7 |
| C#CCC[C@H](N=O)[S@](C)=O | 0.0 |

C5H8FNO2 (±0.4 kcal/mol):

| isomer | relative enthalpy (kcal/mol) |
| --- | --- |
| CC(=O)CN(C=O)CF | 0.0 |
| C=C[C@H](N)C(=O)OCF | 13.2 |

C14H23N3O (±0.8 kcal/mol):

| isomer | relative enthalpy (kcal/mol) |
| --- | --- |
| CO[C@H](C[C@H]1CCC[C@@H](C)C1)c1ncc(N)cn1 | 0.0 |
| NC[C@H]1CCC[C@@H]1NCCOCc1cccnc1 | 19.4 |

C8H11FO (±0.2 kcal/mol):

| isomer | relative enthalpy (kcal/mol) |
| --- | --- |
| CO[C@@H]1C=C[C@@H](CF)C=C1 | 0.0 |
| CO[C@@H]1C=C[C@H](CF)C=C1 | 0.1 |

C5H10ClNSi (±0.18 kcal/mol):

| isomer | relative enthalpy (kcal/mol) |
| --- | --- |
| C=C[C@H](Cl)N/C=C\[SiH3] | 0.8 |
| C=C[C@H](Cl)N/C=C/[SiH3] | 0.0 |

C16H23N3O2S (±0.9 kcal/mol):

| isomer | relative enthalpy (kcal/mol) |
| --- | --- |
| CC(C)(C)N1CNc2cccc(NC(=O)[C@H]3CCOCS3)c21 | 8.7 |
| O/N=C/c1cc(CC[C@H]2CC[C@@H]3CCCC[C@H]3S2)nnc1O | 38.4 |
| CC(C)c1cnnc(N)c1CC(=O)[C@H]1OCC[C@H]2CSC[C@H]21 | 16.7 |
| O=C(Nc1ncon1)[C@H]1C[C@H]2CCCC[C@@H]2[C@H]2CCCS[C@@H]21 | 0.0 |
| O=S(=O)(N[C@]12CCC[C@]13CCCC[C@H]3CC2)c1ccnnc1 | 28.5 |
| CC[C@]12CCNCCC[C@H]1[C@@H](OC(=O)c1cnccn1)CS2 | 10.6 |